One bond to hydrogen stretched or pressed: calculated positions (Å) and forces (eV/Å, ±0.009); atoms in the order of the SMILES, hydrogens last

molecule,bond,relaxed length (Å),length (Å),"force on H, away from its neighbour (eV/Å)",energy above the relaxed shape (eV)
O=C(O)C[C@@H]1C[C@@H]1B(O)O,C4–H13,1.091,0.961,6.325,0.362
C#C/C=C\C=C/c1ccc([N+](=O)[O-])cc1,C5–H19,1.083,1.300,-4.143,0.548
CS(=O)(=O)[C@@H](N)C(=O)NCCF,N6–H18,1.010,0.889,8.126,0.435
CC/C=C\C=C/S(C)(=O)=O,C8–H20,1.086,0.957,6.440,0.367

**O=C(O)C[C@@H]1C[C@@H]1B(O)O**

Positions:
O1 0.364 2.379 0.554
C2 1.139 1.832 -0.196
O3 2.356 2.334 -0.446
C4 0.883 0.532 -0.906
C5 0.825 -0.609 0.085
C6 0.151 -1.886 -0.314
C7 -0.465 -1.003 0.756
B8 -1.869 -0.317 0.519
O9 -2.072 1.016 0.483
O10 -2.982 -1.094 0.350
H11 2.430 3.149 0.067
H12 1.668 0.363 -1.641
H13 0.042 0.610 -1.364
H14 1.723 -0.718 0.681
H15 -0.330 -1.905 -1.282
H16 0.614 -2.817 -0.021
H17 -0.329 -1.383 1.763
H18 -1.265 1.536 0.615
H19 -2.768 -2.027 0.360

Forces:
O1 -0.026 0.010 -0.016
C2 0.125 -0.045 0.054
O3 0.005 0.016 -0.005
C4 5.289 -0.467 2.831
C5 0.127 0.001 0.080
C6 0.014 -0.010 0.002
C7 0.010 0.007 -0.010
B8 -0.004 0.007 0.000
O9 0.012 0.007 -0.017
O10 -0.004 -0.038 0.006
H11 0.003 0.019 0.016
H12 0.056 -0.002 0.066
H13 -5.547 0.482 -3.000
H14 -0.021 -0.018 0.000
H15 -0.013 -0.002 -0.010
H16 -0.005 0.005 -0.008
H17 -0.003 0.000 0.006
H18 -0.007 -0.005 0.010
H19 -0.008 0.032 -0.003

**C#C/C=C\C=C/c1ccc([N+](=O)[O-])cc1**

Positions:
C1 -5.258 -1.343 -1.453
C2 -4.064 -1.497 -1.557
C3 -2.663 -1.696 -1.697
C4 -1.737 -1.106 -0.909
C5 -2.067 -0.240 0.201
C6 -1.194 0.453 0.959
C7 0.257 0.560 0.766
C8 1.094 0.566 1.889
C9 2.470 0.660 1.758
C10 3.005 0.769 0.483
N11 4.461 0.871 0.332
O12 5.137 0.863 1.350
O13 4.908 0.956 -0.803
C14 2.210 0.799 -0.652
C15 0.835 0.697 -0.502
H16 -6.307 -1.207 -1.359
H17 -2.342 -2.361 -2.486
H18 -0.696 -1.328 -1.102
H19 -3.326 -0.178 0.518
H20 -1.587 0.976 1.823
H21 0.658 0.481 2.874
H22 3.125 0.653 2.614
H23 2.669 0.911 -1.621
H24 0.201 0.756 -1.374

Forces:
C1 0.009 -0.011 -0.007
C2 -0.035 -0.008 -0.006
C3 0.037 0.013 0.003
C4 -0.283 -0.004 0.023
C5 -3.513 0.216 0.957
C6 -0.264 0.018 0.082
C7 0.020 -0.010 -0.049
C8 0.021 -0.005 0.008
C9 -0.039 0.005 -0.006
C10 0.029 -0.002 -0.018
N11 -0.004 -0.005 -0.018
O12 0.010 0.003 -0.001
O13 -0.008 0.002 0.024
C14 -0.009 0.003 0.007
C15 0.025 -0.008 0.025
H16 0.000 0.000 -0.006
H17 -0.002 -0.003 -0.002
H18 0.001 0.022 0.042
H19 4.006 -0.222 -1.034
H20 0.025 -0.009 -0.007
H21 -0.012 0.000 0.005
H22 0.003 0.000 0.003
H23 0.003 -0.001 -0.002
H24 -0.019 0.004 -0.021

**CS(=O)(=O)[C@@H](N)C(=O)NCCF**

Positions:
C1 -0.313 -2.496 -1.968
S2 0.051 -2.516 -0.246
O3 1.474 -2.455 -0.059
O4 -0.696 -3.586 0.355
C5 -0.620 -0.997 0.504
N6 -0.367 -1.067 1.923
C7 -0.036 0.247 -0.151
O8 -0.064 0.392 -1.364
N9 0.482 1.145 0.703
C10 1.002 2.405 0.223
C11 -0.081 3.438 0.037
F12 -0.651 3.727 1.270
H13 0.216 -1.675 -2.436
H14 0.022 -3.465 -2.332
H15 -1.387 -2.395 -2.094
H16 -1.693 -1.007 0.312
H17 0.598 -1.338 2.083
H18 -0.879 -1.692 2.293
H19 0.314 0.994 1.684
H20 1.490 2.229 -0.735
H21 1.741 2.769 0.934
H22 -0.866 3.065 -0.617
H23 0.333 4.362 -0.367

Forces:
C1 0.022 -0.014 0.017
S2 -0.015 0.000 -0.033
O3 0.022 0.001 0.004
O4 0.003 0.004 0.013
C5 0.027 0.092 0.002
N6 4.730 5.351 -3.417
C7 -0.006 0.007 -0.001
O8 -0.001 -0.002 -0.038
N9 0.005 0.002 0.045
C10 0.008 0.013 -0.023
C11 0.021 0.006 -0.004
F12 -0.004 0.004 0.005
H13 0.006 0.008 -0.005
H14 -0.005 0.011 0.008
H15 -0.021 -0.001 -0.004
H16 0.006 -0.009 0.015
H17 0.013 0.130 -0.040
H18 -4.788 -5.581 3.464
H19 0.004 -0.001 -0.027
H20 -0.008 -0.003 0.011
H21 0.001 -0.005 0.005
H22 -0.012 -0.007 -0.009
H23 -0.006 -0.005 0.008

**CC/C=C\C=C/S(C)(=O)=O**

Positions:
C1 -2.359 -0.413 2.892
C2 -0.954 0.008 2.462
C3 -0.981 0.759 1.171
C4 -0.434 0.409 -0.007
C5 0.319 -0.812 -0.224
C6 0.979 -1.173 -1.337
S7 1.103 -0.218 -2.809
C8 2.329 0.991 -2.408
O9 1.650 -1.085 -3.812
O10 -0.125 0.481 -3.052
H11 -2.339 -0.899 3.866
H12 -3.018 0.453 2.960
H13 -2.792 -1.104 2.171
H14 -0.308 -0.866 2.404
H15 -0.527 0.658 3.229
H16 -1.534 1.693 1.196
H17 -0.574 1.060 -0.859
H18 0.364 -1.516 0.597
H19 1.520 -2.106 -1.404
H20 2.009 1.530 -1.685
H21 2.462 1.591 -3.305
H22 3.254 0.485 -2.146

Forces:
C1 -0.024 0.006 0.005
C2 0.020 -0.003 0.006
C3 0.000 -0.006 -0.005
C4 -0.017 0.027 -0.014
C5 -0.003 0.000 0.015
C6 0.013 0.016 -0.025
S7 0.126 -0.108 -0.120
C8 2.067 -3.463 -4.665
O9 -0.047 0.007 0.040
O10 -0.027 0.037 0.012
H11 0.000 0.003 -0.013
H12 0.008 -0.009 0.003
H13 0.003 0.003 0.002
H14 -0.004 0.004 -0.004
H15 0.000 0.004 0.005
H16 -0.001 -0.006 0.000
H17 0.006 -0.011 0.015
H18 -0.001 -0.009 0.009
H19 -0.004 -0.002 0.002
H20 -2.155 3.627 4.866
H21 0.028 -0.074 -0.054
H22 0.012 -0.039 -0.083